Electron affinities of radicals, computed (gas phase, 298.15 K, ±0.4 kcal/mol)

radical            anion               electron affinity (kcal/mol)
CO[O]              CO[O-]              27.0
COc1ccc(CO[O])cc1  COc1ccc(CO[O-])cc1  34.1
COCO[O]            COCO[O-]            35.5
CS(=O)CO[O]        CS(=O)CO[O-]        51.6
[CH2]S(=O)COO      [CH2-]S(=O)COO      56.4